Bonds broken and formed, computed (isolated molecules, 298.15 K, bond dissociation enthalpies in kcal/mol, machine-learned potential, ±0.5 kcal/mol):

COC(=O)CC(C)CS + N → CC(CN)CS + COC=O
Broken: C-C in COC(=O)CC(C)CS 94.7, N-H in N 107.2
Formed: C-N in CC(CN)CS 86.7, C-H in COC=O 99.4
ΔH = 201.9 - 186.1 = 15.8 kcal/mol

CC=O + CCl → C + O=CCCl
Broken: H-C in CC=O 95.3, C-Cl in CCl 83.6
Formed: H-C in C 104.7, C-Cl in O=CCCl 74.6
ΔH = 178.9 - 179.3 = -0.4 kcal/mol